Distorted molecules, calculated positions (pm) and forces (nN, ±0.014). Atoms in the order of the SMILES, hydrogens last

FC(F)[C@H]1C=CCC[C@@H]1F:

Energy above the relaxed shape: 83 zJ

atom	x (pm)	y (pm)	z (pm)	Fx (nN)	Fy (nN)	Fz (nN)
F1	244.3	-117.3	24.4	-0.002	-0.002	-0.001
C2	209.3	-45.8	-86.0	0.013	-0.045	-0.012
F3	226.7	-127.7	-193.2	-0.014	0.017	0.013
C4	64.8	-2.2	-77.1	0.002	0.035	-0.003
C5	-27.9	-119.8	-61.4	0.015	0.054	0.009
C6	-133.7	-118.4	19.8	-0.340	0.079	0.014
C7	-172.7	0.1	103.1	-5.157	0.723	-0.385
C8	-100.3	126.8	58.1	-0.366	0.056	0.008
C9	45.8	96.6	36.3	0.075	-0.076	-0.028
F10	113.9	214.1	4.2	-0.041	-0.017	0.018
H11	278.6	37.5	-95.4	0.008	0.015	0.002
H12	43.6	50.2	-170.8	-0.004	0.011	-0.012
H13	-4.9	-208.1	-119.4	0.004	-0.009	0.033
H14	-195.1	-207.1	27.2	0.012	-0.014	0.021
H15	-150.2	-20.8	208.1	-0.368	0.052	-0.031
H16	-302.2	18.3	96.7	6.129	-0.871	0.354
H17	-110.3	206.0	132.2	-0.003	-0.014	-0.011
H18	-142.7	162.9	-35.7	0.027	0.003	0.006
H19	91.1	58.0	127.8	0.013	0.000	0.009

C=C(C)/C=C/[C@H](O)C=O:

Energy above the relaxed shape: 782 zJ

atom	x (pm)	y (pm)	z (pm)	Fx (nN)	Fy (nN)	Fz (nN)
C1	-17.6	118.3	-271.6	6.000	5.284	-1.809
C2	-46.4	54.0	-161.3	-8.354	-1.437	-3.381
C3	-191.3	-2.4	-161.3	7.717	-4.745	14.675
C4	40.5	26.2	-58.5	5.859	4.305	-1.136
C5	22.6	-48.0	44.0	-3.007	-5.730	6.351
C6	121.9	-76.4	161.1	3.287	20.021	-7.664
O7	144.2	-193.2	187.9	0.926	-13.347	4.793
C8	89.7	29.9	280.9	3.054	-30.653	1.423
O9	63.1	-41.6	379.4	0.929	3.318	0.158
H10	-83.6	137.0	-355.0	-0.214	-0.257	0.308
H11	84.8	179.5	-274.1	-3.318	-2.547	-0.407
H12	-179.4	-116.8	-152.7	-1.070	2.622	0.055
H13	-252.7	38.5	-65.6	2.716	-1.963	-2.491
H14	-253.3	19.8	-227.2	-7.172	3.336	-10.734
H15	136.5	80.2	-70.2	-0.421	-0.702	0.305
H16	-77.3	-102.4	50.9	2.189	0.974	0.345
H17	234.9	-24.6	115.6	-4.217	-1.295	1.334
H18	132.6	-218.3	281.6	-0.291	0.944	-0.483
H19	67.1	114.2	276.9	-4.614	21.874	-1.642

CC(=O)CCOC(=N)Cc1ccco1:

Energy above the relaxed shape: 269 zJ

atom	x (pm)	y (pm)	z (pm)	Fx (nN)	Fy (nN)	Fz (nN)
C1	-300.4	-291.3	-232.0	2.792	0.077	0.507
C2	-303.2	-150.0	-177.9	-5.391	-1.426	-3.231
O3	-415.4	-97.0	-170.4	3.546	-0.055	0.957
C4	-172.2	-85.5	-159.3	-1.933	2.615	4.734
C5	-194.9	54.3	-99.2	2.811	1.542	-4.910
O6	-66.7	128.2	-87.5	-3.517	-2.326	-1.225
C7	2.1	88.8	15.9	7.728	7.079	-0.282
N8	-24.8	11.2	105.0	-6.068	-4.849	0.714
C9	131.2	182.1	20.0	-1.323	-2.054	6.365
C10	232.3	133.3	135.2	-4.830	0.522	-10.335
C11	266.2	185.6	248.2	1.436	-0.424	5.800
C12	367.6	91.4	301.2	0.069	1.601	-2.715
C13	399.6	6.5	198.3	-5.389	3.269	0.921
O14	303.7	26.0	94.9	2.810	-0.222	2.115
H15	-394.9	-338.0	-246.3	-1.154	0.074	-0.147
H16	-239.2	-351.7	-167.0	0.019	-0.691	1.110
H17	-237.9	-297.7	-321.3	-0.564	0.577	-0.607
H18	-119.2	-76.6	-247.4	1.666	-0.209	-3.107
H19	-117.7	-144.8	-86.7	0.586	-0.166	-0.008
H20	-240.6	49.1	-8.3	-1.678	-0.199	3.926
H21	-250.1	122.5	-164.3	-0.257	-0.901	-0.048
H22	35.8	1.9	179.8	2.592	0.062	2.040
H23	95.7	284.1	42.2	0.420	-0.657	-0.215
H24	175.5	178.0	-73.0	1.906	0.107	-3.013
H25	213.0	267.4	296.5	0.822	-0.462	-0.077
H26	416.8	105.2	393.3	0.858	-0.287	1.152
H27	458.5	-76.9	190.3	2.043	-2.596	-0.421